Effects of one substituent (computed, gas phase, 298.15 K, machine-learned potential, ±0.6 kcal/mol)

Bond dissociation enthalpy

| substituent | molecule | product | bond dissociation enthalpy (kcal/mol) |
| --- | --- | --- | --- |
| aminomethyl | NCC(Cl)CO | NCC(Cl)[CH]O + [H] | 89.1 |
| methoxymethyl | COCC(Cl)CO | COCC(Cl)[CH]O + [H] | 92.5 |
| nitro | O=[N+]([O-])C(Cl)CO | O=[N+]([O-])C(Cl)[CH]O + [H] | 92.7 |
| trimethylsilyl | C[Si](C)(C)C(Cl)CO | C[Si](C)(C)C(Cl)[CH]O + [H] | 92.8 |
| silyl | OCC([SiH3])Cl | O[CH]C([SiH3])Cl + [H] | 93.1 |
| methylsulfonyl | CS(=O)(=O)C(Cl)CO | CS(=O)(=O)C(Cl)[CH]O + [H] | 93.5 |
| methoxycarbonyl | COC(=O)C(Cl)CO | COC(=O)C(Cl)[CH]O + [H] | 93.7 |
| carboxy | O=C(O)C(Cl)CO | O=C(O)C(Cl)[CH]O + [H] | 94.0 |
| acetoxy | CC(=O)OC(Cl)CO | CC(=O)OC(Cl)[CH]O + [H] | 94.0 |
| ethynyl | C#CC(Cl)CO | C#CC(Cl)[CH]O + [H] | 94.2 |
| 4-methoxyphenyl | COc1ccc(C(Cl)CO)cc1 | COc1ccc(C(Cl)[CH]O)cc1 + [H] | 94.3 |
| H | OCCCl | O[CH]CCl + [H] | 94.3 |
| 4-methylphenyl | Cc1ccc(C(Cl)CO)cc1 | Cc1ccc(C(Cl)[CH]O)cc1 + [H] | 94.4 |
| isopropenyl | C=C(C)C(Cl)CO | C=C(C)C(Cl)[CH]O + [H] | 94.4 |
| 4-chlorophenyl | OCC(Cl)c1ccc(Cl)cc1 | O[CH]C(Cl)c1ccc(Cl)cc1 + [H] | 94.4 |
| phenyl | OCC(Cl)c1ccccc1 | O[CH]C(Cl)c1ccccc1 + [H] | 94.4 |
| isopropyl | CC(C)C(Cl)CO | CC(C)C(Cl)[CH]O + [H] | 94.4 |
| 4-cyanophenyl | N#Cc1ccc(C(Cl)CO)cc1 | N#Cc1ccc(C(Cl)[CH]O)cc1 + [H] | 94.4 |
| 4-nitrophenyl | O=[N+]([O-])c1ccc(C(Cl)CO)cc1 | O=[N+]([O-])c1ccc(C(Cl)[CH]O)cc1 + [H] | 94.4 |
| 4-(trifluoromethyl)phenyl | OCC(Cl)c1ccc(C(F)(F)F)cc1 | O[CH]C(Cl)c1ccc(C(F)(F)F)cc1 + [H] | 94.4 |
| dimethylamino | CN(C)C(Cl)CO | CN(C)C(Cl)[CH]O + [H] | 94.6 |
| dihydroxyboryl | OCC(Cl)B(O)O | O[CH]C(Cl)B(O)O + [H] | 94.6 |
| tert-butyl | CC(C)(C)C(Cl)CO | CC(C)(C)C(Cl)[CH]O + [H] | 94.7 |
| trifluoromethyl | OCC(Cl)C(F)(F)F | O[CH]C(Cl)C(F)(F)F + [H] | 94.7 |
| vinyl | C=CC(Cl)CO | C=CC(Cl)[CH]O + [H] | 94.8 |
| carboxymethyl | O=C(O)CC(Cl)CO | O=C(O)CC(Cl)[CH]O + [H] | 94.8 |
| phenoxy | OCC(Cl)Oc1ccccc1 | O[CH]C(Cl)Oc1ccccc1 + [H] | 94.9 |
| ethyl | CCC(Cl)CO | CCC(Cl)[CH]O + [H] | 95.0 |
| fluoro | OCC(F)Cl | O[CH]C(F)Cl + [H] | 95.0 |
| cyclopropyl | OCC(Cl)C1CC1 | O[CH]C(Cl)C1CC1 + [H] | 95.1 |
| bromo | OCC(Cl)Br | O[CH]C(Cl)Br + [H] | 95.1 |
| cyano | N#CC(Cl)CO | N#CC(Cl)[CH]O + [H] | 95.2 |
| propargyl | C#CCC(Cl)CO | C#CCC(Cl)[CH]O + [H] | 95.4 |
| 2-furyl | OCC(Cl)c1ccco1 | O[CH]C(Cl)c1ccco1 + [H] | 95.4 |
| 2-hydroxyethyl | OCCC(Cl)CO | O[CH]C(Cl)CCO + [H] | 95.7 |
| acetyl | CC(=O)C(Cl)CO | CC(=O)C(Cl)[CH]O + [H] | 95.7 |
| benzyl | OCC(Cl)Cc1ccccc1 | O[CH]C(Cl)Cc1ccccc1 + [H] | 95.7 |
| methoxy | COC(Cl)CO | COC(Cl)[CH]O + [H] | 95.8 |
| cyanomethyl | N#CCC(Cl)CO | N#CCC(Cl)[CH]O + [H] | 95.8 |
| amino | NC(Cl)CO | NC(Cl)[CH]O + [H] | 95.9 |

| substituent | molecule | product | bond dissociation enthalpy (kcal/mol) |
| --- | --- | --- | --- |
| methyl | COCC(=O)Nc1cccc(C)c1 | COC[C]=O + Cc1cccc([NH])c1 | 86.2 |
| tert-butyl | COCC(=O)Nc1cccc(C(C)(C)C)c1 | COC[C]=O + CC(C)(C)c1cccc([NH])c1 | 86.2 |
| aminomethyl | COCC(=O)Nc1cccc(CN)c1 | COC[C]=O + [NH]c1cccc(CN)c1 | 86.3 |
| cyclopropyl | COCC(=O)Nc1cccc(C2CC2)c1 | COC[C]=O + [NH]c1cccc(C2CC2)c1 | 86.3 |
| H | COCC(=O)Nc1ccccc1 | COC[C]=O + [NH]c1ccccc1 | 86.4 |
| ethyl | CCc1cccc(NC(=O)COC)c1 | CCc1cccc([NH])c1 + COC[C]=O | 86.4 |
| methoxy | COCC(=O)Nc1cccc(OC)c1 | COC[C]=O + COc1cccc([NH])c1 | 86.5 |
| hydroxymethyl | COCC(=O)Nc1cccc(CO)c1 | COC[C]=O + [NH]c1cccc(CO)c1 | 86.5 |
| isopropyl | COCC(=O)Nc1cccc(C(C)C)c1 | COC[C]=O + CC(C)c1cccc([NH])c1 | 86.5 |
| vinyl | C=Cc1cccc(NC(=O)COC)c1 | C=Cc1cccc([NH])c1 + COC[C]=O | 86.6 |
| phenyl | COCC(=O)Nc1cccc(-c2ccccc2)c1 | COC[C]=O + [NH]c1cccc(-c2ccccc2)c1 | 86.7 |
| acetoxy | COCC(=O)Nc1cccc(OC(C)=O)c1 | COC[C]=O + CC(=O)Oc1cccc([NH])c1 | 86.7 |
| methylthio | COCC(=O)Nc1cccc(SC)c1 | COC[C]=O + CSc1cccc([NH])c1 | 86.8 |
| amino | COCC(=O)Nc1cccc(N)c1 | COC[C]=O + [NH]c1cccc(N)c1 | 86.8 |
| chloro | COCC(=O)Nc1cccc(Cl)c1 | COC[C]=O + [NH]c1cccc(Cl)c1 | 86.9 |
| bromo | COCC(=O)Nc1cccc(Br)c1 | COC[C]=O + [NH]c1cccc(Br)c1 | 86.9 |
| hydroxy | COCC(=O)Nc1cccc(O)c1 | COC[C]=O + [NH]c1cccc(O)c1 | 86.9 |
| ethynyl | C#Cc1cccc(NC(=O)COC)c1 | C#Cc1cccc([NH])c1 + COC[C]=O | 86.9 |
| dimethylamino | COCC(=O)Nc1cccc(N(C)C)c1 | COC[C]=O + CN(C)c1cccc([NH])c1 | 87.0 |
| mercapto | COCC(=O)Nc1cccc(S)c1 | COC[C]=O + [NH]c1cccc(S)c1 | 87.0 |
| fluoro | COCC(=O)Nc1cccc(F)c1 | COC[C]=O + [NH]c1cccc(F)c1 | 87.0 |
| acetyl | COCC(=O)Nc1cccc(C(C)=O)c1 | COC[C]=O + CC(=O)c1cccc([NH])c1 | 87.2 |
| acetamido | COCC(=O)Nc1cccc(NC(C)=O)c1 | COC[C]=O + CC(=O)Nc1cccc([NH])c1 | 87.2 |
| methoxycarbonyl | COCC(=O)Nc1cccc(C(=O)OC)c1 | COC[C]=O + COC(=O)c1cccc([NH])c1 | 87.3 |
| carbamoyl | COCC(=O)Nc1cccc(C(N)=O)c1 | COC[C]=O + [NH]c1cccc(C(N)=O)c1 | 87.4 |
| formyl | COCC(=O)Nc1cccc(C=O)c1 | COC[C]=O + [NH]c1cccc(C=O)c1 | 87.5 |
| trifluoromethyl | COCC(=O)Nc1cccc(C(F)(F)F)c1 | COC[C]=O + [NH]c1cccc(C(F)(F)F)c1 | 87.5 |
| carboxy | COCC(=O)Nc1cccc(C(=O)O)c1 | COC[C]=O + [NH]c1cccc(C(=O)O)c1 | 87.5 |
| methylsulfonyl | COCC(=O)Nc1cccc(S(C)(=O)=O)c1 | COC[C]=O + CS(=O)(=O)c1cccc([NH])c1 | 87.9 |
| cyano | COCC(=O)Nc1cccc(C#N)c1 | COC[C]=O + N#Cc1cccc([NH])c1 | 87.9 |
| nitro | COCC(=O)Nc1cccc([N+](=O)[O-])c1 | COC[C]=O + [NH]c1cccc([N+](=O)[O-])c1 | 88.1 |

Imine formation with methylamine with CN

| substituent | molecule | product | reaction enthalpy (kcal/mol) |
| --- | --- | --- | --- |
| carboxy | C=CCC(=O)CC(=O)O | C=CCC(CC(=O)O)=NC + O | -3.8 |
| bromo | C=CCC(=O)CBr | C=CCC(CBr)=NC + O | -2.7 |
| methylsulfonyl | C=CCC(=O)CS(C)(=O)=O | C=CCC(CS(C)(=O)=O)=NC + O | -2.6 |
| nitro | C=CCC(=O)C[N+](=O)[O-] | C=CCC(C[N+](=O)[O-])=NC + O | -2.6 |
| chloro | C=CCC(=O)CCl | C=CCC(CCl)=NC + O | -2.6 |
| trifluoromethyl | C=CCC(=O)CC(F)(F)F | C=CCC(CC(F)(F)F)=NC + O | -2.4 |
| hydroxy | C=CCC(=O)CO | C=CCC(CO)=NC + O | -1.9 |
| acetoxy | C=CCC(=O)COC(C)=O | C=CCC(COC(C)=O)=NC + O | -1.8 |
| cyano | C=CCC(=O)CC#N | C=CCC(CC#N)=NC + O | -1.7 |
| mercapto | C=CCC(=O)CS | C=CCC(CS)=NC + O | -1.7 |
| hydroxymethyl | C=CCC(=O)CCO | C=CCC(CCO)=NC + O | -1.6 |
| methoxycarbonyl | C=CCC(=O)CC(=O)OC | C=CCC(CC(=O)OC)=NC + O | -1.6 |
| fluoro | C=CCC(=O)CF | C=CCC(CF)=NC + O | -1.4 |
| methylthio | C=CCC(=O)CSC | C=CCC(CSC)=NC + O | -1.3 |
| ethynyl | C#CCC(=O)CC=C | C#CCC(CC=C)=NC + O | -1.1 |
| dimethylamino | C=CCC(=O)CN(C)C | C=CCC(CN(C)C)=NC + O | -1.0 |
| vinyl | C=CCC(=O)CC=C | C=CCC(CC=C)=NC + O | -1.0 |
| benzyl | C=CCC(=O)CCc1ccccc1 | C=CCC(CCc1ccccc1)=NC + O | -0.8 |
| carbamoyl | C=CCC(=O)CC(N)=O | C=CCC(CC(N)=O)=NC + O | -0.7 |
| methoxy | C=CCC(=O)COC | C=CCC(COC)=NC + O | -0.7 |
| phenyl | C=CCC(=O)Cc1ccccc1 | C=CCC(Cc1ccccc1)=NC + O | -0.6 |
| H | C=CCC(C)=O | C=CCC(C)=NC + O | -0.5 |
| amino | C=CCC(=O)CN | C=CCC(CN)=NC + O | -0.5 |
| cyclopropyl | C=CCC(=O)CC1CC1 | C=CCC(CC1CC1)=NC + O | 0.0 |
| methyl | C=CCC(=O)CC | C=CCC(CC)=NC + O | 0.0 |
| isopropyl | C=CCC(=O)CC(C)C | C=CCC(CC(C)C)=NC + O | 0.0 |
| ethyl | C=CCC(=O)CCC | C=CCC(CCC)=NC + O | 0.1 |
| dimethylphosphino | C=CCC(=O)CP(C)C | C=CCC(CP(C)C)=NC + O | 0.2 |
| tert-butyl | C=CCC(=O)CC(C)(C)C | C=CCC(CC(C)(C)C)=NC + O | 0.3 |
| aminomethyl | C=CCC(=O)CCN | C=CCC(CCN)=NC + O | 0.3 |
| acetamido | C=CCC(=O)CNC(C)=O | C=CCC(CNC(C)=O)=NC + O | 1.9 |